Calculated bond dissociation enthalpies of OCCCC=Cc1ccccc1 (gas phase, 298.15 K, machine-learned potential, ±0.5 kcal/mol)

bond	radicals formed	bond dissociation enthalpy (kcal/mol)
C-C	[CH2]CO + [CH2]C=Cc1ccccc1	71.1
C-H	OCC[CH]C=Cc1ccccc1 + hydrogen atom ([H])	81.7
C-C	[CH2]O + [CH2]CC=Cc1ccccc1	87.3
C-H	O[CH]CCC=Cc1ccccc1 + hydrogen atom ([H])	94.6
C-O	hydroxyl radical ([OH]) + [CH2]CCC=Cc1ccccc1	94.6
C-H	OC[CH]CC=Cc1ccccc1 + hydrogen atom ([H])	99.7
C-C	[CH2]CCO + [CH]=Cc1ccccc1	101.7
C-H	OCCCC=[C]c1ccccc1 + hydrogen atom ([H])	103.6
O-H	[O]CCCC=Cc1ccccc1 + hydrogen atom ([H])	105.0
C-H	OCCC[C]=Cc1ccccc1 + hydrogen atom ([H])	107.8
C-H	OCCCC=Cc1c[c]ccc1 + hydrogen atom ([H])	112.6
C-H	OCCCC=Cc1[c]cccc1 + hydrogen atom ([H])	112.9
C-H	OCCCC=Cc1cc[c]cc1 + hydrogen atom ([H])	113.0
C-C	[CH]=CCCCO + phenyl radical ([c]1ccccc1)	116.7